Deprotonation enthalpies (calculated, isolated molecules, 298.15 K, from a machine-learned potential, ±0.02 eV)

COC1CCN(NC(C)=O)C1:

ion formed	atom	deprotonation enthalpy (eV)
COC1CCN([N-]C(C)=O)C1	N	15.313
[CH2-]C(=O)NN1CCC(OC)C1	C	16.171

COC1CCN(O)C1:

ion formed	atom	deprotonation enthalpy (eV)
COC1CCN([O-])C1	O	16.196